Computed effects of one substituent (gas phase, 298.15 K, ±2 kJ/mol)

Bond dissociation enthalpy

| substituent | molecule | product | bond dissociation enthalpy (kJ/mol) |
| --- | --- | --- | --- |
| cyano | C=CC(C#N)NC(=O)c1ccccc1 | C=C[C](C#N)NC(=O)c1ccccc1 + [H] | 321 |
| amino | C=CC(N)NC(=O)c1ccccc1 | C=C[C](N)NC(=O)c1ccccc1 + [H] | 321 |
| hydroxy | C=CC(O)NC(=O)c1ccccc1 | C=C[C](O)NC(=O)c1ccccc1 + [H] | 326 |
| methoxycarbonyl | C=CC(NC(=O)c1ccccc1)C(=O)OC | C=C[C](NC(=O)c1ccccc1)C(=O)OC + [H] | 338 |
| ethyl | C=CC(CC)NC(=O)c1ccccc1 | C=C[C](CC)NC(=O)c1ccccc1 + [H] | 341 |
| aminomethyl | C=CC(CN)NC(=O)c1ccccc1 | C=C[C](CN)NC(=O)c1ccccc1 + [H] | 350 |
| methoxy | C=CC(NC(=O)c1ccccc1)OC | C=C[C](NC(=O)c1ccccc1)OC + [H] | 357 |
| chloro | C=CC(Cl)NC(=O)c1ccccc1 | C=C[C](Cl)NC(=O)c1ccccc1 + [H] | 358 |

| substituent | molecule | product | bond dissociation enthalpy (kJ/mol) |
| --- | --- | --- | --- |
| tert-butyl | C#Cc1cccc2cc(C(C)(C)C)[nH]c12 | C#Cc1cc[c]c2cc(C(C)(C)C)[nH]c12 + [H] | 473 |
| cyclopropyl | C#Cc1cccc2cc(C3CC3)[nH]c12 | C#Cc1cc[c]c2cc(C3CC3)[nH]c12 + [H] | 473 |
| methyl | C#Cc1cccc2cc(C)[nH]c12 | C#Cc1cc[c]c2cc(C)[nH]c12 + [H] | 473 |
| hydroxymethyl | C#Cc1cccc2cc(CO)[nH]c12 | C#Cc1cc[c]c2cc(CO)[nH]c12 + [H] | 474 |
| phenyl | C#Cc1cccc2cc(-c3ccccc3)[nH]c12 | C#Cc1cc[c]c2cc(-c3ccccc3)[nH]c12 + [H] | 474 |
| vinyl | C#Cc1cccc2cc(C=C)[nH]c12 | C#Cc1cc[c]c2cc(C=C)[nH]c12 + [H] | 474 |
| trifluoromethyl | C#Cc1cccc2cc(C(F)(F)F)[nH]c12 | C#Cc1cc[c]c2cc(C(F)(F)F)[nH]c12 + [H] | 476 |
| cyano | C#Cc1cccc2cc(C#N)[nH]c12 | C#Cc1cc[c]c2cc(C#N)[nH]c12 + [H] | 476 |

Deprotonation enthalpy

| substituent | molecule | product | deprotonation enthalpy (kJ/mol) |
| --- | --- | --- | --- |
| formyl | CS(=O)(=O)COC(=O)C(O)C=O | CS(=O)(=O)COC(=O)C([O-])C=O | 1449 |
| amino | CS(=O)(=O)COC(=O)C(N)O | CS(=O)(=O)COC(=O)C(N)[O-] | 1457 |
| tert-butyl | CC(C)(C)C(O)C(=O)OCS(C)(=O)=O | CC(C)(C)C([O-])C(=O)OCS(C)(=O)=O | 1462 |
| ethyl | CCC(O)C(=O)OCS(C)(=O)=O | CCC([O-])C(=O)OCS(C)(=O)=O | 1466 |
| acetyl | CC(=O)C(O)C(=O)OCS(C)(=O)=O | CC(=O)C([O-])C(=O)OCS(C)(=O)=O | 1471 |
| isopropyl | CC(C)C(O)C(=O)OCS(C)(=O)=O | CC(C)C([O-])C(=O)OCS(C)(=O)=O | 1472 |
| dimethylamino | CN(C)C(O)C(=O)OCS(C)(=O)=O | CN(C)C([O-])C(=O)OCS(C)(=O)=O | 1474 |
| aminomethyl | CS(=O)(=O)COC(=O)C(O)CN | CS(=O)(=O)COC(=O)C([O-])CN | 1488 |